# Conformers (calculated, gas phase, atoms numbered as in the SMILES, hydrogens last, ±0.1 kcal/mol)

## C=C[C@H](OC/C=C\OC(C)=O)c1ccc(N)cc1

| conformer | shape | energy above the lowest (kcal/mol) |
| --- | --- | --- |
| 1 | C1-C2-C3-O4 136°; C2-C3-O4-C5 179°; C3-O4-C5-C6 -56°; O4-C5-C6-C7 123°; C6-C7-O8-C9 -153° | 0.00 |
| 2 | C1-C2-C3-O4 4°; C2-C3-O4-C5 172°; C3-O4-C5-C6 177°; O4-C5-C6-C7 -125°; C6-C7-O8-C9 176° | 2.52 |
| 3 | C1-C2-C3-O4 3°; C2-C3-O4-C5 172°; C3-O4-C5-C6 89°; O4-C5-C6-C7 -128°; C6-C7-O8-C9 168° | 2.64 |
| 4 | C1-C2-C3-O4 -122°; C2-C3-O4-C5 169°; C3-O4-C5-C6 87°; O4-C5-C6-C7 -123°; C6-C7-O8-C9 170° | 3.50 |
| 5 | C1-C2-C3-O4 2°; C2-C3-O4-C5 172°; C3-O4-C5-C6 -79°; O4-C5-C6-C7 -133°; C6-C7-O8-C9 180° | 4.11 |

## C[C@H]1SCC[C@H]2CCN[C@H]21

| conformer | shape | energy above the lowest (kcal/mol) |
| --- | --- | --- |
| 1 | C1 on C2 equatorial; C7 on C6 equatorial; N9 on C10 axial | 0.00 |
| 2 | C1 on C2 equatorial; C7 on C6 equatorial; N9 on C10 axial | 2.11 |
| 3 | differs in other angles | 3.93 |
| 4 | differs in other angles | 4.59 |

## C[C@H]1SCC[C@H]2CCN[C@@H]21

| conformer | shape | energy above the lowest (kcal/mol) |
| --- | --- | --- |
| 1 | C1 on C2 equatorial; C7 on C6 equatorial; N9 on C10 equatorial | 0.00 |
| 2 | C1 on C2 equatorial; C7 on C6 equatorial; N9 on C10 equatorial | 0.88 |
| 3 | differs in other angles | 5.79 |

## C[C@H]1SCC[C@@H]2CCN[C@H]21

| conformer | shape | energy above the lowest (kcal/mol) |
| --- | --- | --- |
| 1 | C1 on C2 axial; C7 on C6 equatorial; N9 on C10 equatorial | 0.00 |
| 2 | differs in other angles | 5.36 |

## C[C@H]1SCC[C@@H]2CCN[C@@H]21

| conformer | shape | energy above the lowest (kcal/mol) |
| --- | --- | --- |
| 1 | C1 on C2 equatorial; C7 on C6 axial; N9 on C10 equatorial | 0.00 |
| 2 | differs in other angles | 0.64 |
| 3 | differs in other angles | 1.74 |

## CO/C(CBr)=N/CC=O

| conformer | shape | energy above the lowest (kcal/mol) |
| --- | --- | --- |
| 1 | C1-O2-C3-C4 -178°; O2-C3-C4-Br5 95°; C3-N6-C7-C8 -77°; N6-C7-C8-O9 19° | 0.00 |
| 2 | C1-O2-C3-C4 177°; O2-C3-C4-Br5 -97°; C3-N6-C7-C8 179°; N6-C7-C8-O9 -162° | 0.89 |
| 3 | C1-O2-C3-C4 -178°; O2-C3-C4-Br5 94°; C3-N6-C7-C8 -89°; N6-C7-C8-O9 118° | 1.16 |
| 4 | C1-O2-C3-C4 176°; O2-C3-C4-Br5 -102°; C3-N6-C7-C8 -107°; N6-C7-C8-O9 7° | 1.98 |